Conformers, calculated (isolated molecules, atoms numbered as in the SMILES, hydrogens last, ±0.4 kJ/mol)

CC(=O)Oc1cc(C(C)C)ccn1

{"conformer": "1", "shape": "C1-C2-O4-C5 -176°; C2-O4-C5-C6 -85°; C6-C7-C8-C9 114°", "energy_above_the_lowest_kj_per_mol": 0.00}
{"conformer": "2", "shape": "C1-C2-O4-C5 178°; C2-O4-C5-C6 71°; C6-C7-C8-C9 120°", "energy_above_the_lowest_kj_per_mol": 0.00}
{"conformer": "3", "shape": "C1-C2-O4-C5 178°; C2-O4-C5-C6 71°; C6-C7-C8-C9 63°", "energy_above_the_lowest_kj_per_mol": 0.09}
{"conformer": "4", "shape": "C1-C2-O4-C5 173°; C2-O4-C5-C6 104°; C6-C7-C8-C9 64°", "energy_above_the_lowest_kj_per_mol": 0.13}
{"conformer": "5", "shape": "C1-C2-O4-C5 24°; C2-O4-C5-C6 -138°; C6-C7-C8-C9 123°", "energy_above_the_lowest_kj_per_mol": 10.24}

C#CCC[SiH2]CC(=O)O

{"conformer": "1", "shape": "C2-C3-C4-Si5 -54°; C3-C4-Si5-C6 -41°; C4-Si5-C6-C7 -60°; Si5-C6-C7-O8 80°; C6-C7-O9-H19 177°", "energy_above_the_lowest_kj_per_mol": 0.00}
{"conformer": "2", "shape": "C2-C3-C4-Si5 -174°; C3-C4-Si5-C6 -53°; C4-Si5-C6-C7 -51°; Si5-C6-C7-O8 85°; C6-C7-O9-H19 177°", "energy_above_the_lowest_kj_per_mol": 4.31}
{"conformer": "3", "shape": "C2-C3-C4-Si5 66°; C3-C4-Si5-C6 -66°; C4-Si5-C6-C7 -49°; Si5-C6-C7-O8 -23°; C6-C7-O9-H19 179°", "energy_above_the_lowest_kj_per_mol": 6.58}
{"conformer": "4", "shape": "C2-C3-C4-Si5 65°; C3-C4-Si5-C6 -71°; C4-Si5-C6-C7 -45°; Si5-C6-C7-O8 133°; C6-C7-O9-H19 -179°", "energy_above_the_lowest_kj_per_mol": 8.20}